Distorted molecules, calculated positions (Å) and forces (eV/Å, ±0.009). Atoms in the order of the SMILES, hydrogens last

**C[S@@](=O)[C@H](c1ccccc1)c1ccc(N)cc1**

Energy above the relaxed shape: 10.570 eV

atom,x (Å),y (Å),z (Å),Fx (eV/Å),Fy (eV/Å),Fz (eV/Å)
C1,-0.035,-2.209,2.257,5.296,0.576,7.788
S2,-0.443,-0.470,2.420,-1.970,0.944,-1.061
O3,0.004,0.212,3.683,0.544,-1.401,-1.020
C4,0.560,0.121,0.805,1.788,-4.270,2.477
C5,0.528,1.537,0.774,-3.796,-3.739,-3.694
C6,0.918,2.163,1.829,4.468,7.392,4.168
C7,1.202,3.550,1.761,-4.088,5.993,-0.110
C8,0.302,4.483,0.716,3.026,-16.844,-0.255
C9,-0.176,3.496,-0.322,-2.683,5.511,2.791
C10,-0.277,2.062,-0.189,4.382,8.234,5.151
C11,0.138,-0.764,-0.322,-2.704,2.665,0.077
C12,1.092,-1.373,-1.157,-1.576,5.204,8.173
C13,0.707,-2.050,-2.104,-5.206,-5.906,-8.566
C14,-0.689,-2.251,-2.592,4.936,0.875,3.131
N15,-0.926,-2.867,-3.805,-4.436,-3.737,-1.276
C16,-1.543,-1.617,-1.692,-5.101,-2.672,-7.828
C17,-1.271,-0.766,-0.732,5.658,-0.441,2.194
H18,1.209,-2.312,2.452,-3.210,0.113,-0.895
H19,-0.360,-2.793,1.545,-1.594,-1.994,-4.620
H20,-0.436,-2.823,3.190,0.611,1.798,-1.318
H21,1.573,-0.164,1.198,-0.534,-0.134,-0.657
H22,1.366,1.915,2.748,0.277,-2.175,0.577
H23,1.551,4.358,2.687,-0.588,-3.193,-2.327
H24,0.392,5.387,0.872,0.335,8.972,0.494
H25,-0.946,4.160,-0.866,1.080,-1.980,-0.488
H26,-0.605,1.800,-1.014,-3.186,-4.313,-7.083
H27,2.020,-1.372,-0.766,3.262,0.011,0.665
H28,1.430,-2.623,-2.526,1.955,-1.614,-2.031
H29,-2.047,-3.161,-3.814,3.508,1.310,-0.139
H30,-0.516,-3.852,-4.131,-0.304,3.033,1.715
H31,-2.597,-1.634,-2.289,1.519,0.180,2.280
H32,-2.064,-0.358,-0.248,-1.668,1.602,1.686

**O=C(Cl)/C=C\[C@@H](O)[C@H]1CO1**

Energy above the relaxed shape: 4.184 eV

atom,x (Å),y (Å),z (Å),Fx (eV/Å),Fy (eV/Å),Fz (eV/Å)
O1,1.860,1.713,-0.546,-6.170,3.941,1.739
C2,0.816,2.434,-0.255,5.547,-0.153,-1.841
Cl3,0.926,4.488,-0.280,0.347,-2.191,-0.046
C4,-0.533,2.248,0.092,-4.511,-6.573,2.923
C5,-0.932,0.801,0.529,2.906,3.293,-0.695
C6,0.117,-0.380,0.638,-1.862,-0.248,-0.347
O7,-0.298,-1.280,1.649,-2.141,-0.973,-0.349
C8,0.204,-1.158,-0.633,-3.157,5.296,-2.382
C9,0.566,-2.456,-0.746,1.185,-3.582,-4.002
O10,-0.981,-2.117,-0.931,3.868,0.417,1.136
H11,-1.474,2.861,0.358,2.567,0.037,-1.089
H12,-1.928,0.586,1.005,1.045,0.470,-0.774
H13,1.160,-0.037,0.736,-0.496,0.219,0.862
H14,-1.152,-1.795,1.293,2.884,1.690,0.749
H15,0.331,-0.424,-1.520,0.078,-1.471,1.353
H16,1.110,-2.597,-1.904,-1.600,-0.480,3.746
H17,0.865,-3.065,0.133,-0.491,0.306,-0.982

**CC(=O)CCOC(=O)OCc1ccc(C#N)cc1**

Energy above the relaxed shape: 2.266 eV

atom,x (Å),y (Å),z (Å),Fx (eV/Å),Fy (eV/Å),Fz (eV/Å)
C1,-0.347,0.892,3.578,0.859,-0.950,-2.732
C2,-0.917,-0.463,3.314,-0.554,-2.670,1.518
O3,-0.696,-1.528,3.960,-0.042,3.344,-1.624
C4,-1.969,-0.466,2.251,-1.217,1.350,-1.095
C5,-2.233,-1.778,1.667,-0.966,-3.930,-0.828
O6,-1.103,-2.242,0.818,-0.678,-0.491,3.003
C7,-1.066,-1.834,-0.383,0.212,1.694,-3.041
O8,-1.822,-1.098,-0.991,-0.592,-0.090,0.800
O9,0.035,-2.295,-0.961,1.521,-0.385,-0.159
C10,0.372,-1.743,-2.280,-2.216,-0.238,0.892
C11,0.958,-0.397,-2.214,-5.457,3.501,-1.461
C12,2.128,-0.106,-1.697,5.655,-4.763,3.145
C13,2.735,1.097,-1.472,-0.471,1.226,-0.789
C14,1.938,2.151,-1.910,2.849,3.528,1.141
C15,2.579,3.523,-1.760,-1.110,-0.927,-0.519
N16,2.988,4.611,-1.723,-0.066,-0.630,0.108
C17,0.668,2.083,-2.419,-0.819,-4.935,-0.063
C18,0.077,0.785,-2.572,5.437,-0.679,1.659
H19,-1.135,1.610,3.653,-0.344,0.490,0.508
H20,0.317,0.752,4.355,1.124,0.546,1.987
H21,0.267,1.189,2.665,-0.773,-0.356,0.974
H22,-2.970,-0.132,2.655,1.111,-0.044,-0.020
H23,-1.739,0.245,1.415,-0.086,-0.371,0.806
H24,-3.136,-1.862,0.981,0.995,0.548,1.077
H25,-2.310,-2.621,2.471,0.218,1.697,-1.457
H26,-0.627,-1.696,-2.766,1.094,-0.230,-0.402
H27,1.075,-2.443,-2.653,0.292,-0.747,-0.597
H28,2.771,-1.073,-1.284,-1.599,2.334,-1.207
H29,3.769,1.250,-1.102,-1.096,-0.249,-0.221
H30,0.094,2.848,-2.753,-1.111,2.637,-0.609
H31,-0.857,0.618,-2.955,-2.170,-0.212,-0.793

**C[S@@](=O)CC[C@H](Cl)Br**

Energy above the relaxed shape: 0.495 eV

atom,x (Å),y (Å),z (Å),Fx (eV/Å),Fy (eV/Å),Fz (eV/Å)
C1,-1.258,2.275,-0.505,0.206,0.917,-0.235
S2,-0.909,1.041,0.711,0.101,-2.138,-0.264
O3,-1.890,-0.116,0.542,0.778,1.614,0.147
C4,0.617,0.436,-0.103,2.131,1.221,0.298
C5,1.168,-0.838,0.600,-0.604,0.730,-0.041
C6,0.345,-2.015,0.186,1.062,-2.625,-0.001
Cl7,0.936,-3.502,1.150,-0.333,0.940,-0.350
Br8,0.590,-2.563,-1.707,-0.144,0.562,0.520
H9,-0.447,3.055,-0.554,-0.846,-0.843,0.198
H10,-1.395,1.790,-1.457,0.085,-0.156,-0.368
H11,-2.209,2.703,-0.209,-0.025,0.308,0.025
H12,0.444,0.199,-1.189,0.000,0.524,0.992
H13,1.439,1.294,0.029,-1.829,-1.658,-0.485
H14,1.056,-0.775,1.695,0.083,0.178,-0.300
H15,2.237,-0.984,0.382,-0.507,-0.033,-0.072
H16,-0.714,-2.005,0.370,-0.159,0.458,-0.064

**N#Cc1ccc(/C=C/C(=O)CF)cc1**

Energy above the relaxed shape: 1.773 eV

atom,x (Å),y (Å),z (Å),Fx (eV/Å),Fy (eV/Å),Fz (eV/Å)
N1,-5.694,0.968,-1.048,-7.246,1.174,-0.576
C2,-4.601,0.820,-1.007,7.262,-1.232,1.168
C3,-3.216,0.503,-0.782,0.856,-1.264,-2.688
C4,-2.530,0.841,0.387,-0.823,-0.115,-1.184
C5,-1.198,0.535,0.454,1.164,0.338,1.020
C6,-0.422,-0.058,-0.529,-1.472,-2.098,-0.593
C7,0.977,-0.519,-0.299,-5.143,-0.648,-8.667
C8,1.755,-0.241,0.612,3.542,2.312,8.327
C9,3.168,-0.606,0.599,0.923,-0.665,-2.823
O10,3.688,-1.111,-0.406,-0.518,0.443,1.333
C11,4.061,-0.291,1.732,0.133,-1.073,1.674
F12,3.362,0.238,2.795,-0.336,0.378,0.370
C13,-1.143,-0.543,-1.669,-1.690,1.292,-0.717
C14,-2.549,-0.224,-1.884,4.647,2.450,8.071
H15,-3.069,1.344,1.170,0.125,0.024,0.236
H16,-0.665,0.753,1.354,0.043,0.332,0.576
H17,1.352,-0.906,-1.288,0.072,-0.167,1.358
H18,1.393,0.259,1.578,0.584,-0.684,-1.528
H19,4.493,-1.238,2.124,0.022,0.564,-0.576
H20,4.827,0.414,1.480,0.434,0.183,-0.436
H21,-0.658,-1.035,-2.510,0.213,-0.074,0.412
H22,-3.043,-0.444,-2.682,-2.791,-1.468,-4.758

**C=C(C)C(=C)/C=C\CC(C)=O**

Energy above the relaxed shape: 1.386 eV

atom,x (Å),y (Å),z (Å),Fx (eV/Å),Fy (eV/Å),Fz (eV/Å)
C1,-2.023,1.271,0.126,0.017,-0.013,0.013
C2,-0.810,1.652,0.555,-0.033,-0.019,-0.002
C3,-0.371,3.083,0.449,0.013,0.025,0.029
C4,0.128,0.672,1.135,0.006,0.027,-0.023
C5,1.389,1.003,1.462,-0.008,-0.008,-0.005
C6,-0.374,-0.696,1.391,0.030,0.003,-0.017
C7,0.109,-1.826,0.863,-0.138,-0.033,0.059
C8,1.204,-1.935,-0.159,-0.053,-0.719,-0.408
C9,0.602,-2.450,-1.457,0.076,-6.910,-1.637
C10,-0.027,-1.413,-2.350,0.085,-0.807,-0.029
O11,0.615,-3.863,-1.792,-0.089,8.502,2.035
H12,-2.712,1.990,-0.295,0.003,0.000,-0.002
H13,-2.350,0.242,0.185,0.000,0.010,-0.001
H14,0.503,3.179,-0.195,0.006,0.002,-0.010
H15,-1.168,3.695,0.034,0.002,-0.004,-0.001
H16,-0.100,3.483,1.427,-0.009,-0.009,-0.022
H17,1.778,1.998,1.303,-0.003,-0.002,0.000
H18,2.048,0.273,1.909,0.011,-0.001,0.004
H19,-1.218,-0.772,2.068,0.011,-0.013,-0.002
H20,-0.355,-2.764,1.147,0.019,-0.004,-0.020
H21,1.956,-2.653,0.165,0.012,0.019,0.047
H22,1.668,-0.964,-0.324,-0.022,-0.008,-0.101
H23,-0.636,-0.723,-1.765,0.014,-0.051,0.084
H24,-0.621,-1.891,-3.122,0.008,0.044,-0.008
H25,0.766,-0.825,-2.816,0.040,-0.030,0.017